## Calculated reaction enthalpies from bond strengths (isolated molecules, 298.15 K, bond dissociation enthalpies in kcal/mol, ±0.5 kcal/mol)

CC(C)C=CC(=O)O + chloromethane, CCl → CC=CC(C)C + O=C(O)Cl
Broken: C-C in CC(C)C=CC(=O)O 105.6, C-Cl in chloromethane, CCl 83.6
Formed: C-C in CC=CC(C)C 101.3, C-Cl in O=C(O)Cl 84.1
ΔH = 189.2 - 185.4 = 3.8 kcal/mol